## Tautomeric equilibria, computed (isolated molecules, 298.15 K, machine-learned potential, ±2 kJ/mol)

tautomer A	tautomer B	ΔH (A to B) (kJ/mol)	ΔG (A to B) (kJ/mol)	B at equilibrium (%)
OC(=NCC(F)(F)F)NCC(F)(F)F	O=C(NCC(F)(F)F)NCC(F)(F)F	-68.0	-68.0	>99
C=Cc1cccc(C(O)=NCS)c1	C=Cc1cccc(C(=O)NCS)c1	-53.0	-53.9	>99